Electron affinities of radicals (computed, gas phase, 298.15 K, ±0.4 kcal/mol):

radical: anion, electron affinity (kcal/mol)
- CC([CH]C=O)OO: CC([CH-]C=O)OO, 58.6